## Computed electron affinities of radicals (gas phase, 298.15 K, ±0.6 kcal/mol)

{"radical": "[O]c1ncc(Cc2ccccc2)cn1", "anion": "[O-]c1ncc(Cc2ccccc2)cn1", "electron_affinity_kcal_per_mol": 73.5}
{"radical": "CS(=O)(=O)[CH][SiH2]Br", "anion": "CS(=O)(=O)[CH-][SiH2]Br", "electron_affinity_kcal_per_mol": 75.0}
{"radical": "[C]#CNC(N)C(=O)O", "anion": "[C-]#CNC(N)C(=O)O", "electron_affinity_kcal_per_mol": 60.6}
{"radical": "C#C[N]C(N)C(=O)O", "anion": "C#C[N-]C(N)C(=O)O", "electron_affinity_kcal_per_mol": 61.1}
{"radical": "C#CN[C](N)C(=O)O", "anion": "C#CN[C-](N)C(=O)O", "electron_affinity_kcal_per_mol": 27.7}
{"radical": "N#C[CH]CC(=O)N=Cc1ccc(C(F)(F)F)cc1", "anion": "N#C[CH-]CC(=O)N=Cc1ccc(C(F)(F)F)cc1", "electron_affinity_kcal_per_mol": 49.4}
{"radical": "N#CC[CH]C(=O)N=Cc1ccc(C(F)(F)F)cc1", "anion": "N#CC[CH-]C(=O)N=Cc1ccc(C(F)(F)F)cc1", "electron_affinity_kcal_per_mol": 67.4}
{"radical": "C[N]CN(C)C", "anion": "C[N-]CN(C)C", "electron_affinity_kcal_per_mol": 20.5}
{"radical": "[CH2]C(=O)NS(=O)(=O)C1OC1(N)N(C#Cc1cnon1)C(O)O", "anion": "[CH2-]C(=O)NS(=O)(=O)C1OC1(N)N(C#Cc1cnon1)C(O)O", "electron_affinity_kcal_per_mol": 73.1}
{"radical": "CC(=O)[N]S(=O)(=O)C1OC1(N)N(C#Cc1cnon1)C(O)O", "anion": "CC(=O)[N-]S(=O)(=O)C1OC1(N)N(C#Cc1cnon1)C(O)O", "electron_affinity_kcal_per_mol": 113.2}
{"radical": "CC(=O)NS(=O)(=O)[C]1OC1(N)N(C#Cc1cnon1)C(O)O", "anion": "CC(=O)NS(=O)(=O)[C-]1OC1(N)N(C#Cc1cnon1)C(O)O", "electron_affinity_kcal_per_mol": 79.2}
{"radical": "[O]C(=O)C1CCCC(C(F)(F)F)C1", "anion": "O=C([O-])C1CCCC(C(F)(F)F)C1", "electron_affinity_kcal_per_mol": 86.1}
{"radical": "O=C(O)[C]1CCCC(C(F)(F)F)C1", "anion": "O=C(O)[C-]1CCCC(C(F)(F)F)C1", "electron_affinity_kcal_per_mol": 43.8}
{"radical": "[NH]CCC=Cc1cccc(CO)c1", "anion": "[NH-]CCC=Cc1cccc(CO)c1", "electron_affinity_kcal_per_mol": 40.2}
{"radical": "NCCC=Cc1cccc(C[O])c1", "anion": "NCCC=Cc1cccc(C[O-])c1", "electron_affinity_kcal_per_mol": 51.7}
{"radical": "COc1cccc(C(=O)[CH]C(N)=O)c1", "anion": "COc1cccc(C(=O)[CH-]C(N)=O)c1", "electron_affinity_kcal_per_mol": 69.7}
{"radical": "COc1cccc(C(=O)CC([NH])=O)c1", "anion": "COc1cccc(C(=O)CC([NH-])=O)c1", "electron_affinity_kcal_per_mol": 77.8}